**Calculated conformers (gas phase, atoms numbered as in the SMILES, hydrogens last, ±0.4 kJ/mol)**

O=C(c1ccccc1Cl)c1scnc1Cl

conformer	shape	energy above the lowest (kJ/mol)
1	O1-C2-C3-C4 55°; O1-C2-C10-S11 18°	0.00
2	O1-C2-C3-C4 57°; O1-C2-C10-S11 -159°	8.08

O=C(c1ccccc1F)[C@@H]1C[C@@H]2CCC[C@@H]2N1

conformer	shape	energy above the lowest (kJ/mol)
1	O1-C2-C3-C4 10°; O1-C2-C10-C11 90°	0.00
2	O1-C2-C3-C4 26°; O1-C2-C10-C11 -14°	3.97
3	O1-C2-C3-C4 4°; O1-C2-C10-C11 95°	6.77
4	O1-C2-C3-C4 -11°; O1-C2-C10-C11 108°; hydrogen bond N17-H···O1 2.15 Å	8.37

O=C(c1ccccc1F)[C@@H]1C[C@H]2CCC[C@H]2N1

conformer	shape	energy above the lowest (kJ/mol)
1	O1-C2-C3-C4 -16°; O1-C2-C10-C11 117°	0.00
2	O1-C2-C3-C4 -1°; O1-C2-C10-C11 8°	7.23
3	O1-C2-C3-C4 -17°; O1-C2-C10-C11 116°	7.79
4	O1-C2-C3-C4 -20°; O1-C2-C10-C11 118°	7.96
5	O1-C2-C3-C4 23°; O1-C2-C10-C11 -9°	8.98

O=C(c1ccccc1S)N(c1[nH]nnc1F)C(F)(F)F

conformer	shape	energy above the lowest (kJ/mol)
1	O1-C2-C3-C4 -106°; C7-C8-S9-H25 144°; O1-C2-N10-C11 -160°; C2-N10-C11-N12 66°; C2-N10-C17-F18 -66°	0.00
2	O1-C2-C3-C4 124°; C7-C8-S9-H25 -148°; O1-C2-N10-C11 -18°; C2-N10-C11-N12 39°; C2-N10-C17-F18 95°	12.07
3	O1-C2-C3-C4 132°; C7-C8-S9-H25 22°; O1-C2-N10-C11 -19°; C2-N10-C11-N12 39°; C2-N10-C17-F18 -22°	12.75
4	O1-C2-C3-C4 -86°; C7-C8-S9-H25 142°; O1-C2-N10-C11 -165°; C2-N10-C11-N12 -82°; C2-N10-C17-F18 58°	13.51
5	O1-C2-C3-C4 73°; C7-C8-S9-H25 67°; O1-C2-N10-C11 22°; C2-N10-C11-N12 -45°; C2-N10-C17-F18 159°	19.99